Enthalpies of isomers (computed, isolated molecules, 298.15 K)

**C11H19BrN2O (±0.2 kcal/mol)**

isomer: relative enthalpy (kcal/mol)
CC(=O)N1CC[C@@H]2CCC[C@@H](Br)N[C@@H]2C1: 3.2
CC(=O)N1CC[C@@H]2CCC[C@@H](Br)N[C@H]2C1: 3.1
CC(=O)N1CC[C@@H]2CCC[C@H](Br)N[C@H]2C1: 0.7
CC(=O)N1CC[C@@H]2CCC[C@H](Br)N[C@@H]2C1: 0.0

**C12H24N4Si (±0.3 kcal/mol)**

C[Si](C)(C)[C@@H]1CCC[C@@H](NCc2ncn[nH]2)C1: 0.0
C[Si](C)(C)[C@@H]1CCC[C@H](NCc2ncn[nH]2)C1: 0.2

**C9H8FN3O4S (±0.3 kcal/mol)**

C#CNS(=O)(=O)COc1nccc(/C=N\O)c1F: 2.2
C#CNS(=O)(=O)COc1nccc(/C=N/O)c1F: 0.0

**C3H11PSi (±0.2 kcal/mol)**

CCC[P@@H][SiH3]: 13.7
CP(C)C[SiH3]: 6.5
CC[P@@H]C[SiH3]: 13.7
C[SiH2]P(C)C: 0.0

**C14H18 (±0.2 kcal/mol)**

CC/C=C\[C@@H]1C[C@H]1c1ccc(C)cc1: 1.0
CC/C=C\[C@@H]1C[C@@H]1c1ccc(C)cc1: 0.8
CC/C=C/[C@@H]1C[C@@H]1c1ccc(C)cc1: 0.0
CC/C=C/[C@@H]1C[C@H]1c1ccc(C)cc1: 0.1

**C19H28N2O2 (±0.3 kcal/mol)**

CC(=O)c1cccc2c1C[C@@H](CN)[C@@H]2NCC1(CCO)CCC1: 0.0
CC(=O)c1cccc2c1C[C@@H](CN)[C@H]2NCC1(CCO)CCC1: 3.4

**C9H13NO6 (±0.7 kcal/mol)**

COC(=O)[C@@]1(C(=O)O)OCC[C@@H]2CNO[C@@H]21: 70.6
COC(=O)CNC(=O)[C@@H](CC(C)=O)C(=O)O: 0.0

**C11H20O (±0.5 kcal/mol)**

OCC[C@@H]1CC[C@@H]2CCCC[C@@H]12: 0.0
C1CCC[C@@H]2COCC[C@H]2CC1: 12.2
CC(=O)[C@@H]1C[C@H](C)[C@H]1C(C)(C)C: 11.5
CCO[C@@H]1CC[C@H]2CCC[C@@H]2C1: 5.3
C[C@@H]1CC[C@H]2CCOCC[C@@H]2C1: 5.1
C/C=C\[C@@H]1C[C@H](C(C)C)CCO1: 18.9
CO[C@@]12CCCCC[C@@H]1CCC2: 10.3
C1CCO[C@@H]2CCCC[C@H]2CC1: 8.5